**Proton affinities, computed (isolated molecules, 298.15 K, ±0.5 kcal/mol)**

C=C(C)CC(=O)NCSC

ion formed,atom,proton affinity (kcal/mol)
C=C(C)CC(=[OH+])NCSC,O,215.6
C=C(C)CC(=O)NC[SH+]C,S,205.7

N#Cc1oc(F)cc1CN

ion formed,atom,proton affinity (kcal/mol)
N#Cc1oc(F)cc1C[NH3+],N,210.4
[NH+]#Cc1oc(F)cc1CN,N,198.8

NCNCc1ccccc1

ion formed,atom,proton affinity (kcal/mol)
NC[NH2+]Cc1ccccc1,N,230.7
[NH3+]CNCc1ccccc1,N,228.3

O=C(CCl)CBr

ion formed,atom,proton affinity (kcal/mol)
[OH+]=C(CCl)CBr,O,187.6

FC(F)Cc1ncns1

ion formed,atom,proton affinity (kcal/mol)
FC(F)Cc1[nH+]cns1,N,208.3
FC(F)Cc1nc[nH+]s1,N,203.8

CC(C)(C)c1ccc(N)nc1

ion formed,atom,proton affinity (kcal/mol)
CC(C)(C)c1ccc(N)[nH+]c1,N,232.1
CC(C)(C)c1ccc([NH3+])nc1,N,212.7

CC(=Cc1cccs1)CC#N

ion formed,atom,proton affinity (kcal/mol)
CC(=Cc1cccs1)CC#[NH+],N,192.4